## Reaction thermochemistry, computed (isolated molecules, 298.15 K, from a machine-learned potential, ±0.04 eV)

reaction	heat of reaction (eV)	Gibbs energy of reaction (eV)
C=Cc1cccc(C(N)=O)c1-c1ccccc1 + water (O) → CC(O)c1cccc(C(N)=O)c1-c1ccccc1	-0.406	0.079
C=Cc1cccc(C(N)=O)c1-c1ccccc1 + water (O) → NC(=O)c1cccc(CCO)c1-c1ccccc1	-0.289	0.187
NC=COc1ccccc1 + 1,3-butadiene (C=CC=C) → NC1CC=CCC1Oc1ccccc1	-1.643	-0.984
NC=COc1ccccc1 + hydrogen bromide (Br) → NCC(Br)Oc1ccccc1	-0.599	-0.113